Geometry, computed (isolated molecules, Å, at the energy minimum)

24
C10H11NOS
C 0.8293 1.7900 1.9218
C 1.1435 2.7138 2.9501
H -0.1815 -3.0499 -1.9263
H -2.6357 -0.6425 -3.6976
C -1.6961 -1.6257 -1.1409
H 1.6991 -2.3163 -0.6267
H -2.0114 -1.4817 -0.1098
H -2.4145 -2.2792 -1.6353
H -0.9045 -0.9430 -3.6912
H 0.5867 3.6186 3.1375
O -1.7090 0.7593 -1.1778
C 2.2386 2.3406 3.6807
H -1.5114 0.7355 -3.7029
C -0.3209 -2.2425 -1.2193
H -0.2570 -0.2548 0.6444
C -1.7035 -0.2651 -1.8238
C 1.6975 0.7232 1.8981
H 2.6820 2.8536 4.5169
C 0.7385 -1.8347 -0.5005
C -1.6798 -0.2687 -3.3279
C 0.6973 -0.7473 0.4572
S 2.9107 0.8745 3.1142
N 1.7761 -0.3746 1.0480
H 0.0260 1.9173 1.2112
SMILES: CC(=O)C/C=C\C=N\c1cccs1

26
C11H14S
H 1.3307 3.0931 -2.8469
H 0.7798 -1.4158 0.6060
C -1.9854 0.5330 0.7364
H 1.1835 -2.5323 2.6367
H 1.1934 -1.0116 -1.4454
C 0.5622 -0.2418 -1.8735
H -2.0171 -0.9296 3.7923
C -1.6882 -0.6864 2.7902
H 1.7729 2.2331 -1.3507
S 2.5168 1.0486 -3.3150
H -0.3295 -3.1837 3.2620
H -2.5481 1.2386 0.1392
C -0.4384 0.2967 -1.1661
C 0.9130 0.1982 -3.2521
H 3.0084 3.1063 -2.2764
H -3.2977 0.6801 2.4271
C 2.1030 2.5090 -2.3497
C -0.1208 -0.9586 0.9947
C -0.5309 -1.2843 2.2806
C 0.2423 -2.2674 3.1138
C -0.8390 -0.0545 0.2009
H 0.1457 0.8545 -3.6638
H -1.0403 1.0671 -1.6402
C -2.4077 0.2177 2.0238
H 1.0286 -0.6539 -3.9220
H 0.4631 -1.8561 4.0980
SMILES: CSC/C=C/c1cccc(C)c1

21
C5H13BO2
C 1.3309 1.9271 1.1962
H 0.7536 -3.0111 -2.7583
H -2.0839 1.0585 0.0487
C -1.1278 -1.5791 -0.5857
H 0.3430 -0.1001 -1.0946
H -0.6401 2.1256 2.0182
C -0.1703 2.0492 1.0277
C -0.3730 -2.7431 -1.1872
H -1.6690 -1.9405 0.2917
H 0.3828 -3.1017 -0.4804
O 1.8940 2.9706 1.9819
H 1.8197 1.8842 0.2178
H -1.8786 -1.2425 -1.3029
C -0.2228 -0.4129 -0.2021
H 1.6586 3.8060 1.5743
H -0.4216 3.0005 0.5421
H 1.5841 1.0091 1.7231
B -0.9193 0.8954 0.2784
H 0.5536 -0.7393 0.4981
O 0.2460 -2.2893 -2.3860
H -1.0599 -3.5666 -1.4010
SMILES: OCCBCCCO